Heats of reaction (calculated, isolated molecules, 298.15 K, from a machine-learned potential, ±2 kJ/mol)

reaction: type; ΔH (kJ/mol); ΔG (kJ/mol)
C#CCN=CCC(C)C + hydrogen, [H][H] → C#CCNCCC(C)C: hydrogenation of the C=N bond; -87; -50
C#CCN=CCC(C)C + chlorine, ClCl → C#CCN=CCC(C)CCl + hydrogen chloride, Cl: chlorination of a saturated carbon; -118; -114
C#CCN=CCC(C)C + methane, C → C#CCN=CCC + propane, CCC: exchange of groups with methane; 14; 6
C#CCN=CCC(C)C + chlorine, ClCl → C#CC(Cl)N=CCC(C)C + hydrogen chloride, Cl: chlorination of a saturated carbon; -118; -115
C#CCN=CCC(C)C + methane, C → C#CCN=CCCC + ethane, CC: exchange of groups with methane; 19; 13
C#CCN=CCC(C)C + hydrogen, [H][H] → C=CCN=CCC(C)C: hydrogenation of the C#C bond to C=C; -178; -140
C=CCC(N)CO + hydrogen chloride, Cl → NC(CO)CCCCl: addition of hydrogen chloride to the C=C bond; -58; -15
C=CCC(N)CO + methane, C → C=CCCN + ethanol, CCO: exchange of groups with methane; 30; 20
C=CCC(N)CO + chlorine, ClCl → C=CCC(N)C(O)Cl + hydrogen chloride, Cl: chlorination of a saturated carbon; -155; -151
C=CCC(N)CO → C=CCC(N)C=O + hydrogen, [H][H]: loss of hydrogen from the alcohol; 80; 42
C=CCC(N)CO → C=CCC(=C)N + water, O: loss of water; 14; -33
C=CCC(N)CO + hydrogen bromide, Br → NC(CO)CCCBr: addition of hydrogen bromide to the C=C bond; -70; -25
C=CCC(N)CO + hydrogen chloride, Cl → CC(Cl)CC(N)CO: addition of hydrogen chloride to the C=C bond; -75; -29
C=CCC(N)CO + water, O → NC(CO)CCCO: addition of water to the C=C bond; -41; 8
N#Cc1nc(C=O)co1 + methanol, CO → COC(O)c1coc(C#N)n1: addition of methanol to the carbonyl group; -45; 8
N#Cc1nc(C=O)co1 + hydrogen peroxide, OO → N#Cc1nc(C(=O)O)co1 + water, O: oxidation of the C(=O)-H group with hydrogen peroxide; -360; -354
N#Cc1nc(C=O)co1 + nitric acid, O[N+](=O)[O-] → N#Cc1nc(C=O)c([N+](=O)[O-])o1 + water, O: nitration of the aromatic ring with nitric acid; -61; -56
N#Cc1nc(C=O)co1 + water, O → N#Cc1nc(C(O)O)co1: hydration of the carbonyl group; -24; 23
N#Cc1nc(C=O)co1 + chlorine, ClCl → N#Cc1nc(C=O)c(Cl)o1 + hydrogen chloride, Cl: chlorination of the aromatic ring; -100; -98
N#Cc1nc(C=O)co1 + methylamine, CN → CN=Cc1coc(C#N)n1 + water, O: imine formation with methylamine; -32; -27
N#Cc1nc(C=O)co1 + water, O → NC(=O)c1nc(C=O)co1: addition of water to the C≡N bond; -106; -60
N#Cc1nc(C=O)co1 + hydrogen cyanide, C#N → N#Cc1nc(C(O)C#N)co1: addition of hydrogen cyanide to the carbonyl group; -41; 4
NC1=CC1C(F)(F)F + chlorine, ClCl → NC1=CC1(Cl)C(F)(F)F + hydrogen chloride, Cl: chlorination of a saturated carbon; -128; -125
NC1=CC1C(F)(F)F + water, O → NC1(O)CC1C(F)(F)F: addition of water to the C=C bond; -124; -74
NC1=CC1C(F)(F)F + bromine, BrBr → NC1(Br)C(Br)C1C(F)(F)F: addition of bromine to the C=C bond; -163; -112
NC1=CC1C(F)(F)F + hydrogen bromide, Br → NC1C(Br)C1C(F)(F)F: addition of hydrogen bromide to the C=C bond; -120; -74
NC1=CC1C(F)(F)F + hydrogen chloride, Cl → NC1(Cl)CC1C(F)(F)F: addition of hydrogen chloride to the C=C bond; -131; -83
NC1=CC1C(F)(F)F + hydrogen, [H][H] → NC1CC1C(F)(F)F: hydrogenation of the C=C bond; -194; -155
NC1=CC1C(F)(F)F + hydrogen bromide, Br → NC1(Br)CC1C(F)(F)F: addition of hydrogen bromide to the C=C bond; -137; -89
NC1=CC1C(F)(F)F + methane, C → CC1C=C1N + fluoroform, FC(F)F: exchange of groups with methane; 47; 40
CC#CC(C)C#N + methane, C → propyne, C#CC + CC(C)C#N: exchange of groups with methane; 7; 7
CC#CC(C)C#N + hydrogen, [H][H] → CC=CC(C)C#N: hydrogenation of the C#C bond to C=C; -176; -134
CC#CC(C)C#N + chlorine, ClCl → CC#CC(C#N)CCl + hydrogen chloride, Cl: chlorination of a saturated carbon; -108; -107
CC#CC(C)C#N + water, O → CC#CC(C)C(N)=O: addition of water to the C≡N bond; -89; -41
CC#CC(C)C#N + chlorine, ClCl → CC(C#N)C#CCCl + hydrogen chloride, Cl: chlorination of a saturated carbon; -98; -94
N#CNNc1cnno1 + water, O → NC(=O)NNc1cnno1: addition of water to the C≡N bond; -152; -103
N#CNNc1cnno1 + chlorine, ClCl → N#CNNc1onnc1Cl + hydrogen chloride, Cl: chlorination of the aromatic ring; -97; -94
ON1CCCC1 + chlorine, ClCl → ON1CCCC1Cl + hydrogen chloride, Cl: chlorination of a saturated carbon; -143; -140
ON1CCCC1 + chlorine, ClCl → ON1CCC(Cl)C1 + hydrogen chloride, Cl: chlorination of a saturated carbon; -127; -125
CO[SiH2]C1CC1 + chlorine, ClCl → CO[SiH2]C1CC1Cl + hydrogen chloride, Cl: chlorination of a saturated carbon; -118; -116
CO[SiH2]C1CC1 + hydrogen, [H][H] → CCC[SiH2]OC: opening of the three-membered ring with hydrogen; -148; -117
CO[SiH2]C1CC1 + hydrogen, [H][H] → CO[SiH2]C(C)C: opening of the three-membered ring with hydrogen; -144; -113
CO[SiH2]C1CC1 + chlorine, ClCl → ClCO[SiH2]C1CC1 + hydrogen chloride, Cl: chlorination of a saturated carbon; -133; -129